Conformers of CN(C)c1cc(B(O)O)n[nH]1 (computed, isolated molecules, atoms numbered as in the SMILES, hydrogens last, machine-learned potential, ±0.4 kJ/mol)

conformer	shape	energy above the lowest (kJ/mol)
1	C1-N2-C4-C5 -134°; C5-C6-B7-O8 0°; C6-B7-O8-H19 180°; C6-B7-O9-H20 0°	0.00
2	C1-N2-C4-C5 5°; C5-C6-B7-O8 6°; C6-B7-O8-H19 2°; C6-B7-O9-H20 -179°	21.55
3	C1-N2-C4-C5 1°; C5-C6-B7-O8 0°; C6-B7-O8-H19 -180°; C6-B7-O9-H20 -180°	30.10